# Enthalpies of homolysis (computed, gas phase, 298.15 K, from a machine-learned potential, ±0.5 kcal/mol)

## CN(CCl)C(=O)CC1CC1

bond: radicals formed | enthalpy of homolysis (kcal/mol)
C-H: CN(CCl)C(=O)CC1[CH]C1 + [H] | 109.0
C-H: CN(CCl)C(=O)C[C]1CC1 + [H] | 106.1
C-H: CN([CH]Cl)C(=O)CC1CC1 + [H] | 95.9
C-C: [CH2]C(=O)N(C)CCl + [CH]1CC1 | 95.2
C-H: [CH2]N(CCl)C(=O)CC1CC1 + [H] | 95.0
C-N: [CH3] + O=C(CC1CC1)[N]CCl | 92.7
C-N: C[N]CCl + O=[C]CC1CC1 | 91.9
C-H: CN(CCl)C(=O)[CH]C1CC1 + [H] | 90.8
C-N: C[N]C(=O)CC1CC1 + [CH2]Cl | 90.0
C-C: CN([C]=O)CCl + [CH2]C1CC1 | 83.8
C-Cl: [CH2]N(C)C(=O)CC1CC1 + [Cl] | 79.8

## CN(CCl)C(=O)CCO

O-H: CN(CCl)C(=O)CC[O] + [H] | 108.0
C-H: [CH2]N(CCl)C(=O)CCO + [H] | 97.6
C-O: [CH2]CC(=O)N(C)CCl + [OH] | 97.3
C-H: CN(CCl)C(=O)[CH]CO + [H] | 96.6
C-H: CN([CH]Cl)C(=O)CCO + [H] | 95.8
C-H: CN(CCl)C(=O)C[CH]O + [H] | 95.4
C-N: C[N]CCl + O=[C]CCO | 94.0
C-N: [CH3] + O=C(CCO)[N]CCl | 93.3
C-N: C[N]C(=O)CCO + [CH2]Cl | 90.7
C-C: CN([C]=O)CCl + [CH2]CO | 90.1
C-C: [CH2]C(=O)N(C)CCl + [CH2]O | 86.6
C-Cl: [CH2]N(C)C(=O)CCO + [Cl] | 77.9

## CN(CCl)C(=O)CCl

C-H: CN([CH]Cl)C(=O)CCl + [H] | 96.0
C-H: [CH2]N(CCl)C(=O)CCl + [H] | 95.5
C-H: CN(CCl)C(=O)[CH]Cl + [H] | 93.8
C-N: [CH3] + O=C(CCl)[N]CCl | 93.5
C-N: C[N]CCl + O=[C]CCl | 91.7
C-N: C[N]C(=O)CCl + [CH2]Cl | 89.9
C-C: CN([C]=O)CCl + [CH2]Cl | 82.3
C-Cl: [CH2]N(C)C(=O)CCl + [Cl] | 78.5
C-Cl: [CH2]C(=O)N(C)CCl + [Cl] | 78.1

## CN(CCl)C(=O)CO

O-H: CN(CCl)C(=O)C[O] + [H] | 108.5
C-H: CN([CH]Cl)C(=O)CO + [H] | 95.7
C-H: [CH2]N(CCl)C(=O)CO + [H] | 95.3
C-N: C[N]CCl + O=[C]CO | 94.6
C-N: [CH3] + O=C(CO)[N]CCl | 93.8
C-O: [CH2]C(=O)N(C)CCl + [OH] | 92.4
C-N: C[N]C(=O)CO + [CH2]Cl | 90.7
C-C: CN([C]=O)CCl + [CH2]O | 85.2
C-H: CN(CCl)C(=O)[CH]O + [H] | 84.6
C-Cl: [CH2]N(C)C(=O)CO + [Cl] | 77.7

## CN(CCl)C(=O)Cc1ccccc1

C-H: CN(CCl)C(=O)Cc1cc[c]cc1 + [H] | 113.0
C-H: CN(CCl)C(=O)Cc1c[c]ccc1 + [H] | 112.7
C-H: CN(CCl)C(=O)Cc1[c]cccc1 + [H] | 112.7
C-C: [CH2]C(=O)N(C)CCl + [c]1ccccc1 | 100.0
C-H: CN([CH]Cl)C(=O)Cc1ccccc1 + [H] | 96.1
C-H: [CH2]N(CCl)C(=O)Cc1ccccc1 + [H] | 95.5
C-N: C[N]CCl + O=[C]Cc1ccccc1 | 93.1
C-N: [CH3] + O=C(Cc1ccccc1)[N]CCl | 92.9
C-N: C[N]C(=O)Cc1ccccc1 + [CH2]Cl | 90.1
C-H: CN(CCl)C(=O)[CH]c1ccccc1 + [H] | 87.0
C-Cl: [CH2]N(C)C(=O)Cc1ccccc1 + [Cl] | 78.7
C-C: CN([C]=O)CCl + [CH2]c1ccccc1 | 75.1

## CN(CF)C(=O)CC(=O)O

O-H: CN(CF)C(=O)CC([O])=O + [H] | 111.3
C-O: CN(CF)C(=O)C[C]=O + [OH] | 110.0
C-F: [CH2]N(C)C(=O)CC(=O)O + [F] | 107.6
C-H: CN([CH]F)C(=O)CC(=O)O + [H] | 99.3
C-H: [CH2]N(CF)C(=O)CC(=O)O + [H] | 96.2
C-N: C[N]C(=O)CC(=O)O + [CH2]F | 95.4
C-N: C[N]CF + O=[C]CC(=O)O | 94.0
C-H: CN(CF)C(=O)[CH]C(=O)O + [H] | 93.9
C-N: [CH3] + O=C(O)CC(=O)[N]CF | 91.7
C-C: [CH2]C(=O)N(C)CF + O=[C]O | 88.4
C-C: CN([C]=O)CF + [CH2]C(=O)O | 81.3